Geometry (calculated, isolated molecules, Å, at the energy minimum):

33
C10H13N5O4S
H -0.3872 2.0764 -1.2600
N -2.7080 0.5059 -1.0393
C 1.0965 1.3374 0.0904
H 1.0295 2.1404 -2.9668
H 0.6038 -2.2832 2.0773
H 1.1391 -1.6179 -0.2285
H -3.0886 1.3988 -0.7596
O 0.0586 0.1271 -1.7203
O 0.7541 4.1718 -0.3784
N 2.3573 2.4230 1.8454
H -2.0338 -0.3179 0.6729
H 1.6951 -0.6020 2.7712
C 0.4723 1.4051 -1.2811
H -3.4527 -0.1814 -0.9785
S -2.1098 -2.9191 -0.4043
H -0.0078 -3.8217 0.2822
O 2.9225 4.2059 -0.1955
C 1.6838 0.2489 2.1054
C 1.7677 2.4088 0.6711
C 1.0555 0.1871 0.8574
H -0.9429 -1.4657 1.9994
H -0.3528 -2.3826 -1.9651
N -1.6626 0.1889 -0.1208
H -1.8495 -1.4957 -2.2831
C -1.1748 -1.8376 -1.5013
C -0.1934 -1.9817 1.3952
C -0.7868 -3.2444 0.7837
H -1.2258 -3.8755 1.5542
C 0.3804 -1.0526 0.3235
O 1.4541 1.8587 -2.1533
N 2.3112 1.3179 2.5853
N 1.8316 3.7046 -0.0303
C -0.6367 -0.6278 -0.7483

Structure: NN[C@]12CSCC[C@@H]1c1cnnc([N+](=O)[O-])c1[C@@H](O)O2